## Reaction enthalpies from bond strengths (computed, isolated molecules, 298.15 K, bond dissociation enthalpies in kJ/mol, ±1.9 kJ/mol)

CSCC(=O)CC=O + [H][H] -> CSCC=O + CC=O
Broken: C-C in CSCC(=O)CC=O 319.6, H-H in [H][H] 435.4
Formed: C-H in CSCC=O 376.7, C-H in CC=O 398.6
ΔH = 755.0 - 775.3 = -20.3 kJ/mol